**Computed reaction enthalpies from bond strengths (gas phase, 298.15 K, bond dissociation enthalpies in kJ/mol, from a machine-learned potential, ±2 kJ/mol)**

CC1OCNCC1OC(F)(F)F + methane, C → COC(F)(F)F + CC1CCNCO1: ΔH 31.5 kJ/mol
  broken: O-C in CC1OCNCC1OC(F)(F)F 423.9, C-H in methane, C 438.0
  formed: O-C in COC(F)(F)F 406.9, C-H in CC1CCNCO1 423.5